## Computed proton affinities of C=CCC(=O)OCF (isolated molecules, 298.15 K, machine-learned potential, ±1.9 kJ/mol)

ion formed	atom	proton affinity (kJ/mol)
C=CCC(=[OH+])OCF	O	813.0